Calculated conformers of O=[N+]([O-])[C@H]1CCC[C@H](O)C1 (gas phase, atoms numbered as in the SMILES, hydrogens last, ±0.1 kcal/mol)

| conformer | shape | ΔE (kcal/mol) |
| --- | --- | --- |
| 1 | O1-N2-C4-C5 -64°; C7-C8-O9-H19 61°; N2 on C4 equatorial; O9 on C8 axial | 0.00 |
| 2 | O1-N2-C4-C5 -91°; C7-C8-O9-H19 168° | 5.81 |
| 3 | O1-N2-C4-C5 -66°; C7-C8-O9-H19 178° | 6.84 |